Enthalpies of isomers (calculated, gas phase, 298.15 K)

**C16H15Cl (±0.7 kcal/mol)**

| isomer | ΔH relative to the lowest isomer listed (kcal/mol) |
| --- | --- |
| C=C(C)Cc1cccc(-c2ccc(Cl)cc2)c1 | 0.0 |
| C/C(=C/c1ccc(Cl)cc1)Cc1ccccc1 | 1.5 |
| ClC/C=C/c1cccc(Cc2ccccc2)c1 | 3.3 |
| Clc1cccc(/C=C/CCc2ccccc2)c1 | 3.3 |
| Clc1ccc(/C=C/CCc2ccccc2)cc1 | 3.4 |
| ClCc1cccc(/C=C/Cc2ccccc2)c1 | 3.6 |
| Clc1ccc(C/C=C/Cc2ccccc2)cc1 | 5.6 |
| C=CCc1cccc(Cc2ccc(Cl)cc2)c1 | 5.8 |
| Clc1ccc(-c2cccc(C3CCC3)c2)cc1 | 7.7 |
| Clc1ccc([C@@H]2CC[C@H]2c2ccccc2)cc1 | 8.4 |
| Clc1ccc([C@@H]2C[C@H]2Cc2ccccc2)cc1 | 11.2 |
| Clc1ccc([C@@H](c2ccccc2)C2CC2)cc1 | 13.2 |

**C3H5NOSi (±0.3 kcal/mol)**

| isomer | ΔH relative to the lowest isomer listed (kcal/mol) |
| --- | --- |
| [SiH3]c1cnco1 | 0.0 |
| N#CC[SiH2]C=O | 3.8 |
| [SiH3]c1ccno1 | 23.7 |
| [SiH3]c1ccon1 | 24.6 |
| N#C[C@@H]1O[C@H]1[SiH3] | 30.9 |

**C14H17N5O2S2 (±1 kcal/mol)**

| isomer | ΔH relative to the lowest isomer listed (kcal/mol) |
| --- | --- |
| O=S(=O)(Nc1ncnc(Cc2ccccc2)n1)[C@@H]1NCCCS1 | 0.0 |
| O=S(=O)(N[C@@]12CCNC[C@H]1CSC2)c1nnc2ccccc2n1 | 34.9 |

**C6H5F3O4 (±0.2 kcal/mol)**

| isomer | ΔH relative to the lowest isomer listed (kcal/mol) |
| --- | --- |
| O=C(/C=C(\O)C(=O)O)CC(F)(F)F | 0.0 |
| O=C(/C=C(/O)C(=O)O)CC(F)(F)F | 1.0 |